Conformers of CCC=C=CCc1ccc(Cl)cc1, computed (isolated molecules, atoms numbered as in the SMILES, hydrogens last, ±0.1 kcal/mol)

conformer	shape	energy above the lowest (kcal/mol)
1	C1-C2-C3-C4 -2°; C4-C5-C6-C7 -119°; C5-C6-C7-C8 80°	0.00
2	C1-C2-C3-C4 -121°; C4-C5-C6-C7 117°; C5-C6-C7-C8 108°	0.44
3	C1-C2-C3-C4 -116°; C4-C5-C6-C7 116°; C5-C6-C7-C8 -73°	0.46
4	C1-C2-C3-C4 119°; C4-C5-C6-C7 -115°; C5-C6-C7-C8 72°	0.53
5	C1-C2-C3-C4 -117°; C4-C5-C6-C7 -120°; C5-C6-C7-C8 -105°	0.56